Geometry, calculated (gas phase, Å, at the energy minimum)

20
C5H9FN2O2S
H -1.3014 0.3297 0.0213
H -1.4310 -1.0904 -3.4222
C 0.5542 -0.7880 -0.3411
F -2.4320 -0.1909 -1.9338
S -0.4338 -1.8562 -1.4348
C 0.1251 -1.3352 1.8292
H -0.5798 0.2455 -2.5746
H 1.0339 3.3759 0.9197
H 1.3790 -0.3783 -0.9174
H 1.9712 -1.3130 1.0100
C -1.2222 -0.6262 -2.4620
O -0.1834 0.0584 1.7447
N 1.0415 -1.6166 0.7529
H 0.5737 2.0848 2.0057
H -0.7891 -1.9137 1.6866
N 0.6992 2.4437 1.0774
C 0.3075 1.7061 0.0224
C -0.2631 0.3409 0.3546
H 0.5603 -1.5377 2.8022
O 0.3902 2.0614 -1.1409
SMILES: NC(=O)[C@@H]1OCN[C@H]1SCF